Fish of single atoms of H, H14, calculated

Start (Å):
H 2.04 0.52 -0.05
H 1.06 1.06 0.04
H 0.18 1.43 0.04
H -0.69 0.94 -0.02
H -1.47 0.35 0.10
H -2.27 -0.55 -0.09
H -2.92 -1.05 -0.06
H -2.91 -0.05 -0.05
H -2.94 1.00 0.04
H -2.20 0.48 -0.00
H -0.71 -0.89 -0.08
H 0.11 -1.36 0.04
H 1.18 -0.90 0.04
H 1.98 -0.59 -0.04

Relaxed: 7 H2 (hydrogen)
Energy released: 1246 kJ/mol, ±2%

---

Heart of single atoms of H, O and Si, Si7H6O7

Start (Å):
Si -0.11 1.25 0.01
O 0.60 2.33 0.04
H 1.54 3.08 -0.07
Si 2.95 3.02 -0.03
O 3.78 2.11 0.08
H 4.10 1.07 0.03
Si 3.68 -0.18 -0.01
O 2.92 -1.12 -0.10
H 1.97 -2.01 0.00
Si 1.09 -3.02 0.07
O 0.24 -3.82 0.01
H -0.99 -2.88 -0.09
Si -2.04 -2.03 0.00
O -2.90 -1.23 -0.18
H -3.69 -0.11 -0.03
Si -3.87 0.90 -0.02
O -3.79 2.10 -0.10
H -2.89 3.06 -0.03
Si -1.75 3.03 -0.08
O -0.65 2.34 -0.08

Relaxed: Si4H4O4, Si2H2O2 and SiO
Energy released: 8338 kJ/mol, ±2%

Heated to 2200 K, 1.5 ps at each temperature: Si7H4O6 and H2O

---

House of single atoms of H, O and S, H8S3O5

Start (Å):
O -2.88 0.02 0.01
H -1.52 0.05 0.06
H -0.10 0.07 0.07
S 1.18 0.01 -0.05
S 2.46 0.10 -0.05
H 2.84 1.02 0.02
O 2.81 2.35 -0.01
H 2.80 3.58 -0.08
O 2.07 4.58 -0.04
O 1.19 5.57 -0.17
H 0.22 6.57 -0.00
S -0.78 5.97 -0.03
H -1.77 4.90 -0.03
H -2.74 4.02 0.04
O -2.79 2.68 -0.00
H -2.93 1.29 0.03

Relaxed: 2 H2O, HS2, H2S, O2 and HO
Energy released: 994 kcal/mol, ±2%

Relaxed positions (Å):
O (-2.03, 3.82, 1.79); H (-1.80, 3.49, 2.66); H (1.46, 0.03, -0.26); S (1.38, -1.31, -0.34); S (3.29, -1.78, -0.19); H (3.61, 0.78, 0.02); O (3.00, 1.53, 0.10); H (3.33, 2.18, -0.53); O (1.06, 3.81, -0.24); O (0.04, 4.12, -0.82); H (-3.06, 5.08, 0.32); S (-3.38, 5.30, -0.96); H (-2.38, 6.19, -1.12); H (-1.81, 3.41, -1.10); O (-1.06, 2.89, -0.75); H (-1.57, 3.26, 1.16)

---

Ladder of single atoms of Cl and Na, Na8Cl8

Start (Å):
Na (0.09, 2.49, -0.00); Cl (0.03, 4.99, -0.04); Na (0.11, 7.16, 0.04); Cl (-0.04, 9.82, -0.01); Na (-0.05, 12.30, 0.03); Cl (0.15, 14.79, 0.09); Na (5.17, -0.09, -0.10); Cl (5.17, 2.51, 0.02); Na (5.14, 4.92, 0.09); Cl (5.14, 7.43, -0.08); Na (5.10, 9.84, -0.05); Cl (5.09, 12.23, -0.10); Na (5.15, 14.84, 0.08); Cl (2.63, 2.77, -0.15); Na (2.54, 7.70, -0.04); Cl (2.57, 12.58, -0.04)

Relaxed: Na8Cl8
Energy released: 10.6 eV, ±2%

Heated to 2200 K, 1.5 ps at each temperature: Na5Cl5, Na2Cl2 and NaCl

---

Spiral of single atoms of K, K28

Start (Å):
K -2.99 -0.19 0.05
K -2.25 -2.98 0.07
K 0.20 -4.55 0.02
K 3.19 -3.98 0.05
K 5.64 -1.79 -0.01
K 6.08 1.28 0.01
K 5.14 4.14 0.01
K 3.05 6.38 -0.05
K 0.09 7.49 -0.02
K -2.96 7.26 0.05
K -5.67 5.89 -0.06
K -7.83 3.46 -0.03
K -8.87 0.59 -0.08
K -8.97 -2.47 0.02
K -8.07 -5.37 0.03
K -6.03 -7.82 -0.13
K -3.39 -9.51 -0.02
K -0.47 -10.38 0.02
K 2.61 -10.39 -0.01
K 5.71 -9.48 -0.03
K 8.14 -7.75 -0.04
K 10.24 -5.48 -0.03
K 11.53 -2.58 -0.09
K 11.94 0.45 -0.06
K 11.66 3.65 -0.01
K 10.72 6.58 0.04
K 8.85 9.05 0.15
K 6.63 11.32 -0.06

Relaxed: K28
Energy released: 425 kcal/mol, ±2%

Heated to 2200 K, 1.5 ps at each temperature: K22, 2 K2 and 2 K

---

Tree of single atoms of C, Cl and Mg, C4Cl2Mg6

Start (Å):
Mg (0.00, 0.02, 0.02); Mg (-0.02, 2.21, 0.03); Mg (0.01, 4.20, 0.07); Mg (-0.07, 6.42, 0.10); Mg (-0.08, 8.50, 0.01); Mg (-0.06, 10.59, 0.05); C (-4.50, 4.40, -0.08); C (-2.23, 3.74, -0.04); C (2.23, 3.73, -0.03); C (4.65, 4.59, -0.04); Cl (-3.07, 8.30, 0.01); Cl (2.99, 8.27, 0.11)

Relaxed: C4Mg4 and Mg2Cl2
Energy released: 709 kcal/mol, ±2%

Heated to 2200 K, 1.5 ps at each temperature: C4Cl2Mg3 and 3 Mg